Computed conformers (gas phase, atoms numbered as in the SMILES, hydrogens last, ±0.004 eV):

**CN[C@@]12CC[C@@H]1O[C@@H](/N=N/C1CCCCC1)NC2**

| conformer | shape | relative energy (eV) |
| --- | --- | --- |
| 1 | C1-N2-C3-C4 56°; O7-C8-N9-N10 -103°; N9-N10-C11-C12 -110°; N2 on C3 axial; C4 on C3 axial; C5 on C6 axial; N9 on C8 equatorial; N10 on C11 equatorial | 0.000 |
| 2 | C1-N2-C3-C4 -53°; O7-C8-N9-N10 -107°; N9-N10-C11-C12 125°; N2 on C3 axial; C4 on C3 axial; C5 on C6 axial; N9 on C8 equatorial; N10 on C11 equatorial | 0.016 |
| 3 | C1-N2-C3-C4 -70°; O7-C8-N9-N10 -109°; N9-N10-C11-C12 -117°; N2 on C3 axial; C4 on C3 axial; C5 on C6 axial; N9 on C8 equatorial; N10 on C11 equatorial | 0.051 |
| 4 | C1-N2-C3-C4 70°; O7-C8-N9-N10 -110°; N9-N10-C11-C12 120°; N2 on C3 axial; C4 on C3 axial; C5 on C6 axial; N9 on C8 equatorial; N10 on C11 equatorial | 0.067 |
| 5 | C1-N2-C3-C4 -173°; O7-C8-N9-N10 -105°; N9-N10-C11-C12 -112°; N2 on C3 axial; C4 on C3 axial; C5 on C6 axial; N9 on C8 equatorial; N10 on C11 equatorial | 0.085 |

**CN[C@@]12CC[C@@H]1O[C@H](/N=N/C1CCCCC1)NC2**

| conformer | shape | relative energy (eV) |
| --- | --- | --- |
| 1 | C1-N2-C3-C4 -158°; O7-C8-N9-N10 113°; N9-N10-C11-C12 -119° | 0.000 |
| 2 | C1-N2-C3-C4 79°; O7-C8-N9-N10 -83°; N9-N10-C11-C12 -118° | 0.005 |
| 3 | C1-N2-C3-C4 -159°; O7-C8-N9-N10 115°; N9-N10-C11-C12 -11° | 0.035 |
| 4 | C1-N2-C3-C4 -159°; O7-C8-N9-N10 111°; N9-N10-C11-C12 170° | 0.053 |
| 5 | C1-N2-C3-C4 -42°; O7-C8-N9-N10 113°; N9-N10-C11-C12 -118° | 0.058 |

**CCc1ccccc1Cc1ccccc1Nc1cnccn1**

| conformer | shape | relative energy (eV) |
| --- | --- | --- |
| 1 | C1-C2-C3-C4 92°; C7-C8-C9-C10 -30°; C8-C9-C10-C11 112°; C14-C15-N16-C17 37°; C15-N16-C17-C18 19° | 0.000 |
| 2 | C1-C2-C3-C4 92°; C7-C8-C9-C10 -30°; C8-C9-C10-C11 115°; C14-C15-N16-C17 23°; C15-N16-C17-C18 -172° | 0.008 |
| 3 | C1-C2-C3-C4 -80°; C7-C8-C9-C10 120°; C8-C9-C10-C11 120°; C14-C15-N16-C17 30°; C15-N16-C17-C18 26° | 0.014 |
| 4 | C1-C2-C3-C4 -4°; C7-C8-C9-C10 -22°; C8-C9-C10-C11 112°; C14-C15-N16-C17 19°; C15-N16-C17-C18 -173° | 0.055 |
| 5 | C1-C2-C3-C4 11°; C7-C8-C9-C10 122°; C8-C9-C10-C11 124°; C14-C15-N16-C17 16°; C15-N16-C17-C18 -172° | 0.062 |

**OCc1ccc(Cl)o1**

| conformer | shape | relative energy (eV) |
| --- | --- | --- |
| 1 | H9-O1-C2-C3 60°; O1-C2-C3-C4 111° | 0.000 |
| 2 | H9-O1-C2-C3 -178°; O1-C2-C3-C4 0° | 0.068 |

13
OCc1ccc(Cl)o1 conformer 1, 0.000 eV
O 1.290 -2.126 0.679
C -0.044 -1.641 0.677
C -0.173 -0.298 0.063
C -0.736 0.177 -1.074
C -0.495 1.590 -1.100
C 0.205 1.850 0.029
Cl 0.836 3.290 0.660
O 0.414 0.731 0.759
H 1.827 -1.504 1.175
H -0.448 -1.623 1.693
H -0.629 -2.345 0.091
H -1.255 -0.408 -1.812
H -0.792 2.308 -1.841

13
OCc1ccc(Cl)o1 conformer 2, 0.068 eV
O -0.458 2.299 0.699
C -0.350 1.568 -0.508
C -0.038 0.165 -0.136
C 0.140 -0.469 1.045
C 0.420 -1.841 0.728
C 0.385 -1.911 -0.622
Cl 0.621 -3.198 -1.700
O 0.108 -0.707 -1.179
H -0.690 3.202 0.482
H 0.447 1.963 -1.145
H -1.283 1.597 -1.078
H 0.080 -0.012 2.015
H 0.620 -2.655 1.400